Computed conformers (gas phase, atoms numbered as in the SMILES, hydrogens last, from a machine-learned potential, ±0.004 eV)

O=CC/C(O)=C/C1CCC1:

conformer	shape	energy above the lowest (eV)
1	O1-C2-C3-C4 20°; C2-C3-C4-O5 -50°; C3-C4-O5-H14 38°; C4-C6-C7-C8 131°; hydrogen bond O5-H···O1 1.94 Å	0.000
2	O1-C2-C3-C4 -27°; C2-C3-C4-O5 50°; C3-C4-O5-H14 -33°; C4-C6-C7-C8 53°; hydrogen bond O5-H···O1 1.91 Å	0.063
3	O1-C2-C3-C4 142°; C2-C3-C4-O5 -63°; C3-C4-O5-H14 -179°; C4-C6-C7-C8 177°	0.076

C[C@@]12CCC[C@@H]1CCOC[C@@H]2NO:

conformer	shape	energy above the lowest (eV)
1	C10-C11-N12-O13 66°; C11-N12-O13-H32 125°; hydrogen bond N12-H···O9 2.24 Å	0.000
2	C10-C11-N12-O13 51°; C11-N12-O13-H32 125°	0.016
3	C10-C11-N12-O13 80°; C11-N12-O13-H32 -128°	0.047
4	C10-C11-N12-O13 138°; C11-N12-O13-H32 123°	0.055
5	C10-C11-N12-O13 -44°; C11-N12-O13-H32 -121°	0.057

C[C@@]12CCC[C@@H]1CCOC[C@H]2NO:

conformer	shape	energy above the lowest (eV)
1	C10-C11-N12-O13 -65°; C11-N12-O13-H32 -126°; hydrogen bond N12-H···O9 2.25 Å	0.000
2	C10-C11-N12-O13 -129°; C11-N12-O13-H32 -123°	0.014
3	C10-C11-N12-O13 78°; C11-N12-O13-H32 -127°	0.033
4	C10-C11-N12-O13 -61°; C11-N12-O13-H32 -127°; hydrogen bond N12-H···O9 2.23 Å	0.053
5	C10-C11-N12-O13 83°; C11-N12-O13-H32 -82°; hydrogen bond O13-H···O9 2.11 Å	0.073

C[C@@]12CCC[C@H]1CCOC[C@@H]2NO:

conformer	shape	energy above the lowest (eV)
1	C10-C11-N12-O13 66°; C11-N12-O13-H32 125°	0.000
2	C10-C11-N12-O13 145°; C11-N12-O13-H32 121°	0.024
3	C10-C11-N12-O13 73°; C11-N12-O13-H32 -124°	0.049
4	C10-C11-N12-O13 54°; C11-N12-O13-H32 126°	0.088
5	C10-C11-N12-O13 155°; C11-N12-O13-H32 -123°	0.114

CC(=O)[C@@H]1CCC[C@@H]1[N+](=O)[O-]:

conformer	shape	energy above the lowest (eV)
1	C1-C2-C4-C5 -23°; C7-C8-N9-O10 86°	0.000
2	C1-C2-C4-C5 -99°; C7-C8-N9-O10 32°	0.007
3	C1-C2-C4-C5 -17°; C7-C8-N9-O10 -88°	0.009
4	C1-C2-C4-C5 -169°; C7-C8-N9-O10 160°	0.033
5	C1-C2-C4-C5 -140°; C7-C8-N9-O10 171°	0.080

C#C[C@@H]1CC[C@H](N)C[C@@H]1CO:

conformer	shape	energy above the lowest (eV)
1	C5-C6-N7-H19 60°; C8-C9-C10-O11 175°; C9-C10-O11-H26 172°; C2 on C3 axial; N7 on C6 equatorial; C10 on C9 equatorial	0.000
2	C5-C6-N7-H19 63°; C8-C9-C10-O11 -49°; C9-C10-O11-H26 -56°; C2 on C3 axial; N7 on C6 equatorial; C10 on C9 equatorial	0.013
3	C5-C6-N7-H19 -58°; C8-C9-C10-O11 -63°; C9-C10-O11-H26 52°; C2 on C3 axial; N7 on C6 equatorial; C10 on C9 equatorial	0.146
4	C5-C6-N7-H19 58°; C8-C9-C10-O11 -64°; C9-C10-O11-H26 43°; C2 on C3 axial; N7 on C6 equatorial; C10 on C9 equatorial	0.148
5	C5-C6-N7-H19 62°; C8-C9-C10-O11 -49°; C9-C10-O11-H26 -173°; C2 on C3 axial; N7 on C6 equatorial; C10 on C9 equatorial	0.181